Enthalpies of homolysis (calculated, gas phase, 298.15 K, machine-learned potential, ±0.4 kcal/mol)

O=CCN=CCC(=O)O:

{"bond": "C-C", "radicals_formed": "[CH]=O (formyl radical) + [CH2]N=CCC(=O)O", "enthalpy_of_homolysis_kcal_per_mol": 70.6}
{"bond": "C-N", "radicals_formed": "[CH2]C=O + [N]=CCC(=O)O", "enthalpy_of_homolysis_kcal_per_mol": 67.7}
{"bond": "C-C", "radicals_formed": "[CH]=NCC=O + [CH2]C(=O)O", "enthalpy_of_homolysis_kcal_per_mol": 86.3}
{"bond": "C-C", "radicals_formed": "[CH2]C=NCC=O + O=[C]O", "enthalpy_of_homolysis_kcal_per_mol": 80.6}
{"bond": "C-O", "radicals_formed": "O=[C]CC=NCC=O + [OH] (hydroxyl radical)", "enthalpy_of_homolysis_kcal_per_mol": 109.7}
{"bond": "C-H", "radicals_formed": "O=[C]CN=CCC(=O)O + [H] (hydrogen atom)", "enthalpy_of_homolysis_kcal_per_mol": 89.9}
{"bond": "C-H", "radicals_formed": "O=C[CH]N=CCC(=O)O + [H] (hydrogen atom)", "enthalpy_of_homolysis_kcal_per_mol": 82.4}
{"bond": "C-H", "radicals_formed": "O=CCN=[C]CC(=O)O + [H] (hydrogen atom)", "enthalpy_of_homolysis_kcal_per_mol": 99.0}
{"bond": "C-H", "radicals_formed": "O=CCN=C[CH]C(=O)O + [H] (hydrogen atom)", "enthalpy_of_homolysis_kcal_per_mol": 86.3}
{"bond": "O-H", "radicals_formed": "[O]C(=O)CC=NCC=O + [H] (hydrogen atom)", "enthalpy_of_homolysis_kcal_per_mol": 110.9}

[N-]=[N+]=NCCCl:

{"bond": "C-N", "radicals_formed": "[N]=[N+]=[N-] + [CH2]CCl", "enthalpy_of_homolysis_kcal_per_mol": 71.1}
{"bond": "C-C", "radicals_formed": "[CH2]N=[N+]=[N-] + [CH2]Cl", "enthalpy_of_homolysis_kcal_per_mol": 79.7}
{"bond": "C-Cl", "radicals_formed": "[CH2]CN=[N+]=[N-] + [Cl] (chlorine atom)", "enthalpy_of_homolysis_kcal_per_mol": 84.8}
{"bond": "C-H", "radicals_formed": "[N-]=[N+]=N[CH]CCl + [H] (hydrogen atom)", "enthalpy_of_homolysis_kcal_per_mol": 90.0}
{"bond": "C-H", "radicals_formed": "[N-]=[N+]=NC[CH]Cl + [H] (hydrogen atom)", "enthalpy_of_homolysis_kcal_per_mol": 97.9}